Bond lengths and angles (computed, isolated molecules, atoms numbered as in the SMILES, hydrogens last)

CCO[C@@H]1C[C@@H](Nc2nc(C#N)c(C)s2)C[C@H]2CCOC[C@H]21:

bond     length (Å)
C1-C2    1.509
C2-O3    1.417
O3-C4    1.421
C4-C5    1.525
C5-C6    1.526
C6-N7    1.454
N7-C8    1.360
C8:N9    1.300
N9:C10   1.380
C10-C11  1.430
C11#N12  1.158
C10:C13  1.363
C13-C14  1.490
C13:S15  1.731
C6-C16   1.519
C16-C17  1.534
C17-C18  1.527
C18-C19  1.538
C19-O20  1.422
O20-C21  1.413
C21-C22  1.541
C22-C4   1.524
S15:C8   1.753
C22-C17  1.541
C1-H23   1.089
C1-H24   1.089
C1-H25   1.088
C2-H26   1.096
C2-H27   1.095
C4-H28   1.098
C5-H29   1.094
C5-H30   1.091
C6-H31   1.093
N7-H32   1.009
C14-H33  1.088
C14-H34  1.090
C14-H35  1.089
C16-H36  1.092
C16-H37  1.092
C17-H38  1.092
C18-H39  1.091
C18-H40  1.092
C19-H41  1.095
C19-H42  1.088
C21-H43  1.096
C21-H44  1.090
C22-H45  1.093

angle      value (degrees)
C1-C2-O3   108.0
C2-O3-C4   113.8
O3-C4-C5   111.1
O3-C4-C22  106.6
C5-C4-C22  111.4
C4-C5-C6   109.6
C5-C6-N7   112.9
C5-C6-C16  109.8
N7-C6-C16  109.3
C6-N7-C8   121.8
N7-C8-N9   123.9
N7-C8-S15  121.1
N9-C8-S15  115.0
C8-N9-C10  109.4

CCO[C@@H]1C[C@@H](O)CCC[C@@H]1S(=O)(=O)C1CC1:

bond     length (Å)
C1-C2    1.509
C2-O3    1.421
O3-C4    1.424
C4-C5    1.523
C5-C6    1.520
C6-O7    1.427
C6-C8    1.526
C8-C9    1.532
C9-C10   1.530
C10-C11  1.529
C11-S12  1.801
S12=O13  1.437
S12=O14  1.439
S12-C15  1.753
C15-C16  1.506
C16-C17  1.496
C11-C4   1.527
C17-C15  1.502
C1-H18   1.089
C1-H19   1.089
C1-H20   1.088
C2-H21   1.095
C2-H22   1.094
C4-H23   1.093
C5-H24   1.093
C5-H25   1.091
C6-H26   1.096
O7-H27   0.959
C8-H28   1.093
C8-H29   1.092
C9-H30   1.091
C9-H31   1.091
C10-H32  1.089
C10-H33  1.090
C11-H34  1.095
C15-H35  1.078
C16-H36  1.078
C16-H37  1.079
C17-H38  1.079
C17-H39  1.079

angle        value (degrees)
C1-C2-O3     108.1
C2-O3-C4     112.8
O3-C4-C5     111.1
O3-C4-C11    107.3
C5-C4-C11    114.3
C4-C5-C6     117.0
C5-C6-O7     104.2
C5-C6-C8     112.5
O7-C6-C8     110.8
C6-C8-C9     115.2
C8-C9-C10    116.3
C9-C10-C11   114.2
C10-C11-S12  110.9
C10-C11-C4   114.3

CCO[C@@H]1C[C@H](O)CCC[C@@H]1S(=O)(=O)C1CC1:

bond     length (Å)
C1-C2    1.509
C2-O3    1.418
O3-C4    1.425
C4-C5    1.533
C5-C6    1.526
C6-O7    1.425
C6-C8    1.526
C8-C9    1.526
C9-C10   1.524
C10-C11  1.529
C11-S12  1.802
S12=O13  1.437
S12=O14  1.438
S12-C15  1.752
C15-C16  1.502
C16-C17  1.496
C11-C4   1.531
C17-C15  1.506
C1-H18   1.089
C1-H19   1.088
C1-H20   1.089
C2-H21   1.095
C2-H22   1.096
C4-H23   1.093
C5-H24   1.094
C5-H25   1.091
C6-H26   1.092
O7-H27   0.960
C8-H28   1.094
C8-H29   1.091
C9-H30   1.091
C9-H31   1.094
C10-H32  1.090
C10-H33  1.089
C11-H34  1.096
C15-H35  1.079
C16-H36  1.079
C16-H37  1.079
C17-H38  1.079
C17-H39  1.078

angle        value (degrees)
C1-C2-O3     108.1
C2-O3-C4     112.7
O3-C4-C5     111.8
O3-C4-C11    107.3
C5-C4-C11    114.5
C4-C5-C6     118.7
C5-C6-O7     108.8
C5-C6-C8     115.0
O7-C6-C8     111.7
C6-C8-C9     112.7
C8-C9-C10    115.7
C9-C10-C11   114.7
C10-C11-S12  110.0
C10-C11-C4   115.3

CCO[C@@H]1C[C@@H](Oc2ccncc2)[C@@]([C@@H](N)C(F)F)(C(C)(C)C)C1:

bond     length (Å)
C1-C2    1.516
C2-O3    1.422
O3-C4    1.425
C4-C5    1.516
C5-C6    1.522
C6-O7    1.425
O7-C8    1.354
C8:C9    1.391
C9:C10   1.393
C10:N11  1.332
N11:C12  1.339
C12:C13  1.383
C6-C14   1.565
C14-C15  1.562
C15-N16  1.456
C15-C17  1.535
C17-F18  1.366
C17-F19  1.363
C14-C20  1.581
C20-C21  1.538
C20-C22  1.536
C20-C23  1.534
C14-C24  1.561
C24-C4   1.530
C13:C8   1.394
C1-H25   1.090
C1-H26   1.089
C1-H27   1.088
C2-H28   1.093
C2-H29   1.089
C4-H30   1.093
C5-H31   1.089
C5-H32   1.088
C6-H33   1.088
C9-H34   1.079
C10-H35  1.083
C12-H36  1.082
C13-H37  1.080
C15-H38  1.089
N16-H39  1.014
N16-H40  1.012
C17-H41  1.085
C21-H42  1.090
C21-H43  1.088
C21-H44  1.090
C22-H45  1.086
C22-H46  1.091
C22-H47  1.091
C23-H48  1.090
C23-H49  1.087
C23-H50  1.091
C24-H51  1.087
C24-H52  1.086

angle      value (degrees)
C1-C2-O3   112.0
C2-O3-C4   113.6
O3-C4-C5   106.7
O3-C4-C24  112.6
C5-C4-C24  102.8
C4-C5-C6   100.7
C5-C6-O7   114.7
C5-C6-C14  106.8
O7-C6-C14  112.1
C6-O7-C8   118.4
O7-C8-C9   125.8
O7-C8-C13  115.9
C9-C8-C13  118.3
C8-C9-C10  117.8